Conformers of C=C[C@H](c1ccccc1)[Si](C)(C)C (computed, isolated molecules, atoms numbered as in the SMILES, hydrogens last, ±0.4 kJ/mol)

conformer: shape | ΔE (kJ/mol)
1: C1-C2-C3-C4 -136°; C2-C3-C4-C5 -46°; C2-C3-Si10-C11 180° | 0.0
2: C1-C2-C3-C4 4°; C2-C3-C4-C5 -60°; C2-C3-Si10-C11 -58° | 2.9
3: C1-C2-C3-C4 120°; C2-C3-C4-C5 136°; C2-C3-Si10-C11 -175° | 7.5